Proton affinities (computed, isolated molecules, 298.15 K, ±2 kJ/mol)

**Fc1cc(S)no1**

ion formed: atom, proton affinity (kJ/mol)
- Fc1cc(S)[nH+]o1: N, 830
- Fc1cc([SH2+])no1: S, 712

**Fc1ccc(-c2cc(C(F)F)no2)cc1**

- Fc1ccc(-c2cc(C(F)F)[nH+]o2)cc1: N, 850

**N#CCc1cc(C(=O)O)no1**

- N#CCc1cc(C(=O)O)[nH+]o1: N, 826
- N#CCc1cc(C(O)=[OH+])no1: O, 795
- [NH+]#CCc1cc(C(=O)O)no1: N, 765
- N#CCc1cc(C(=O)[OH2+])no1: O, 714